**Reaction thermochemistry (computed, isolated molecules, 298.15 K, machine-learned potential, ±0.03 eV)**

{"reaction": "O=[N+]([O-])CC=NCCl + ClCl (chlorine) = O=[N+]([O-])CC=NC(Cl)Cl + Cl (hydrogen chloride)", "type": "chlorination of a saturated carbon", "reaction_enthalpy_ev": -1.197, "gibbs_energy_of_reaction_ev": -1.158}
{"reaction": "CCC1CCC(C#N)C1 + O (water) = CCC1CCC(C(N)=O)C1", "type": "addition of water to the C≡N bond", "reaction_enthalpy_ev": -0.735, "gibbs_energy_of_reaction_ev": -0.269}
{"reaction": "NCc1ncns1 + ClCl (chlorine) = NCc1nc(Cl)ns1 + Cl (hydrogen chloride)", "type": "chlorination of the aromatic ring", "reaction_enthalpy_ev": -1.187, "gibbs_energy_of_reaction_ev": -1.165}
{"reaction": "CNc1cccc(S)c1 + O[N+](=O)[O-] (nitric acid) = CNc1ccc([N+](=O)[O-])c(S)c1 + O (water)", "type": "nitration of the aromatic ring with nitric acid", "reaction_enthalpy_ev": -1.297, "gibbs_energy_of_reaction_ev": -1.217}